## Bond lengths and angles, computed (gas phase, atoms numbered as in the SMILES, hydrogens last)

### CP(C)CS[C@@H]1S[C@@H](O)C[C@H]1S

bond	length (Å)
C1-P2	1.837
P2-C3	1.833
P2-C4	1.848
C4-S5	1.815
S5-C6	1.817
C6-S7	1.817
S7-C8	1.828
C8-O9	1.415
C8-C10	1.519
C10-C11	1.525
C11-S12	1.817
C11-C6	1.533

angle	value (degrees)
C1-P2-C3	99.3
C1-P2-C4	98.7
C3-P2-C4	98.7
P2-C4-S5	112.8
C4-S5-C6	100.8
S5-C6-S7	106.2
S5-C6-C11	114.1
S7-C6-C11	106.6
C6-S7-C8	95.0
S7-C8-O9	112.9
S7-C8-C10	105.8
O9-C8-C10	109.0
C8-C10-C11	108.7
C10-C11-S12	114.9

### CP(C)CS[C@@H]1S[C@H](O)C[C@H]1S

bond	length (Å)
C1-P2	1.834
P2-C3	1.837
P2-C4	1.850
C4-S5	1.805
S5-C6	1.801
C6-S7	1.834
S7-C8	1.824
C8-O9	1.413
C8-C10	1.519
C10-C11	1.522
C11-S12	1.809
C11-C6	1.527

angle	value (degrees)
C1-P2-C3	99.5
C1-P2-C4	98.6
C3-P2-C4	97.2
P2-C4-S5	109.1
C4-S5-C6	101.0
S5-C6-S7	114.0
S5-C6-C11	115.3
S7-C6-C11	105.6
C6-S7-C8	94.0
S7-C8-O9	113.2
S7-C8-C10	105.4
O9-C8-C10	107.3
C8-C10-C11	105.4
C10-C11-S12	110.8

### CC(C)(C)C(=O)C(=O)c1ccc(F)cc1

bond	length (Å)
C1-C2	1.524
C2-C3	1.535
C2-C4	1.530
C2-C5	1.521
C5=O6	1.212
C5-C7	1.533
C7=O8	1.216
C7-C9	1.482
C9:C10	1.398
C10:C11	1.384
C11:C12	1.387
C12-F13	1.338
C12:C14	1.383
C14:C15	1.389
C15:C9	1.396

angle	value (degrees)
C1-C2-C3	109.8
C1-C2-C4	110.4
C1-C2-C5	108.8
C3-C2-C4	110.0
C3-C2-C5	108.2
C4-C2-C5	109.6
C2-C5-O6	123.8
C2-C5-C7	118.4
O6-C5-C7	117.8
C5-C7-O8	118.5
C5-C7-C9	118.8
O8-C7-C9	122.7
C7-C9-C10	117.9
C7-C9-C15	122.3

### C#C[C@@]1(O)[C@@H]([N+](=O)[O-])[C@@H](CCO)CC[C@]1(C#Cn1ncnn1)C=C

bond	length (Å)
C1#C2	1.204
C2-C3	1.468
C3-O4	1.418
C3-C5	1.550
C5-N6	1.506
N6=O7	1.222
N6-O8	1.221
C5-C9	1.528
C9-C10	1.528
C10-C11	1.520
C11-O12	1.420
C9-C13	1.526
C13-C14	1.522
C14-C15	1.535
C15-C16	1.466
C16#C17	1.201
C17-N18	1.354
N18:N19	1.335
N19:C20	1.319
C20:N21	1.356
N21:N22	1.299
C15-C23	1.518
C23=C24	1.332
C15-C3	1.576
N22:N18	1.341

angle	value (degrees)
C1-C2-C3	179.1
C2-C3-O4	111.1
C2-C3-C5	110.9
C2-C3-C15	110.1
O4-C3-C5	101.2
O4-C3-C15	108.4
C5-C3-C15	114.8
C3-C5-N6	112.0
C3-C5-C9	113.6
N6-C5-C9	112.1
C5-N6-O7	118.5
C5-N6-O8	116.5
O7-N6-O8	124.9
C5-C9-C10	110.8

### CC[C@@H]1C[C@@H](SC)[C@@H]1NC

bond	length (Å)
C1-C2	1.523
C2-C3	1.518
C3-C4	1.552
C4-C5	1.543
C5-S6	1.794
S6-C7	1.800
C5-C8	1.533
C8-N9	1.441
N9-C10	1.455
C8-C3	1.555

angle	value (degrees)
C1-C2-C3	111.8
C2-C3-C4	113.5
C2-C3-C8	114.6
C4-C3-C8	87.6
C3-C4-C5	87.8
C4-C5-S6	123.0
C4-C5-C8	88.7
S6-C5-C8	121.4
C5-S6-C7	101.9
C5-C8-N9	116.8
C5-C8-C3	88.1
N9-C8-C3	119.1
C8-N9-C10	112.1